Conformers (computed, gas phase, atoms numbered as in the SMILES, hydrogens last, ±0.1 kcal/mol)

**C=CCc1ccc(F)o1**

{"conformer": "1", "shape": "C1-C2-C3-C4 -118°; C2-C3-C4-C5 16°", "relative_energy_kcal_per_mol": 0.00}
{"conformer": "2", "shape": "C1-C2-C3-C4 7°; C2-C3-C4-C5 -103°", "relative_energy_kcal_per_mol": 0.23}
{"conformer": "3", "shape": "C1-C2-C3-C4 122°; C2-C3-C4-C5 -113°", "relative_energy_kcal_per_mol": 0.40}

**C=Cc1ccc(-c2ccc(N)cc2)o1**

{"conformer": "1", "shape": "C1-C2-C3-C4 180°; C5-C6-C7-C8 179°; C9-C10-N11-H22 26°", "relative_energy_kcal_per_mol": 0.00}
{"conformer": "2", "shape": "C1-C2-C3-C4 0°; C5-C6-C7-C8 -179°; C9-C10-N11-H22 -26°", "relative_energy_kcal_per_mol": 1.43}

**C=Cc1ccc(B(O)O)o1**

{"conformer": "1", "shape": "C1-C2-C3-C4 -179°; C5-C6-B7-O8 0°; C6-B7-O8-H16 180°; C6-B7-O9-H17 0°", "relative_energy_kcal_per_mol": 0.00}
{"conformer": "2", "shape": "C1-C2-C3-C4 -3°; C5-C6-B7-O8 -1°; C6-B7-O8-H16 180°; C6-B7-O9-H17 0°", "relative_energy_kcal_per_mol": 1.13}
{"conformer": "3", "shape": "C1-C2-C3-C4 180°; C5-C6-B7-O8 0°; C6-B7-O8-H16 0°; C6-B7-O9-H17 0°", "relative_energy_kcal_per_mol": 2.26}

**C=Cc1ccc(Br)o1**

{"conformer": "1", "shape": "C1-C2-C3-C4 180°", "relative_energy_kcal_per_mol": 0.00}
{"conformer": "2", "shape": "C1-C2-C3-C4 0°", "relative_energy_kcal_per_mol": 1.37}